Conformers, calculated (isolated molecules, atoms numbered as in the SMILES, hydrogens last, ±0.1 kcal/mol):

C=C[C@H](CCl)OC(=O)CC1CC1

conformer	shape	relative energy (kcal/mol)
1	C1-C2-C3-C4 -124°; C2-C3-C4-Cl5 176°; C2-C3-O6-C7 -90°; C3-O6-C7-O8 -2°; O6-C7-C9-C10 162°	0.00
2	C1-C2-C3-C4 111°; C2-C3-C4-Cl5 172°; C2-C3-O6-C7 -91°; C3-O6-C7-O8 1°; O6-C7-C9-C10 171°	0.17
3	C1-C2-C3-C4 121°; C2-C3-C4-Cl5 65°; C2-C3-O6-C7 -156°; C3-O6-C7-O8 -1°; O6-C7-C9-C10 -176°	0.24
4	C1-C2-C3-C4 -118°; C2-C3-C4-Cl5 68°; C2-C3-O6-C7 -157°; C3-O6-C7-O8 0°; O6-C7-C9-C10 67°	0.36
5	C1-C2-C3-C4 -118°; C2-C3-C4-Cl5 67°; C2-C3-O6-C7 -156°; C3-O6-C7-O8 -1°; O6-C7-C9-C10 -163°	0.43

COc1c[nH]c2cc(C(F)(F)F)ccc12

conformer	shape	relative energy (kcal/mol)
1	C1-O2-C3-C4 1°; C7-C8-C9-F10 -119°	0.00
2	C1-O2-C3-C4 -106°; C7-C8-C9-F10 -116°	2.10

COC/C=C/C=N/c1ccncc1

conformer	shape	relative energy (kcal/mol)
1	C1-O2-C3-C4 178°; O2-C3-C4-C5 131°; C4-C5-C6-N7 -178°; C6-N7-C8-C9 -134°	0.00
2	C1-O2-C3-C4 -180°; O2-C3-C4-C5 0°; C4-C5-C6-N7 180°; C6-N7-C8-C9 -92°	0.32
3	C1-O2-C3-C4 71°; O2-C3-C4-C5 -126°; C4-C5-C6-N7 180°; C6-N7-C8-C9 -89°	0.84
4	C1-O2-C3-C4 -79°; O2-C3-C4-C5 -124°; C4-C5-C6-N7 178°; C6-N7-C8-C9 -50°	1.38
5	C1-O2-C3-C4 180°; O2-C3-C4-C5 0°; C4-C5-C6-N7 -1°; C6-N7-C8-C9 92°	2.48

COC/C=C/C=N\c1ccncc1

conformer	shape	relative energy (kcal/mol)
1	C1-O2-C3-C4 180°; O2-C3-C4-C5 0°; C4-C5-C6-N7 180°; C6-N7-C8-C9 -92°	0.00
2	C1-O2-C3-C4 -83°; O2-C3-C4-C5 -6°; C4-C5-C6-N7 -177°; C6-N7-C8-C9 -104°	0.61
3	C1-O2-C3-C4 83°; O2-C3-C4-C5 6°; C4-C5-C6-N7 178°; C6-N7-C8-C9 -97°	0.63
4	C1-O2-C3-C4 72°; O2-C3-C4-C5 -125°; C4-C5-C6-N7 -179°; C6-N7-C8-C9 -91°	0.69
5	C1-O2-C3-C4 177°; O2-C3-C4-C5 129°; C4-C5-C6-N7 180°; C6-N7-C8-C9 96°	0.74